Computed vibrations of CC[C@H](NO)c1n[nH]c(SC)c1C, C8H15N3OS (gas phase, harmonic):

Vibrational wavenumbers, cm⁻¹: 35, 49, 58, 89, 106, 132, 152, 162, 174, 205, 221, 238, 241, 304, 321, 344, 352, 419, 475, 506, 543, 545, 683, 690, 721, 729, 751, 839, 904, 920, 963, 977, 996, 1036, 1049, 1068, 1075, 1104, 1120, 1171, 1192, 1236, 1254, 1279, 1309, 1344, 1354, 1362, 1401, 1410, 1416, 1418, 1473, 1478, 1487, 1489, 1496, 1502, 1505, 1507, 1515, 1528, 1590, 3018, 3031, 3037, 3052, 3053, 3092, 3096, 3115, 3118, 3132, 3149, 3153, 3473, 3672, 3840
Zero-point energy: 616 kJ/mol
Entropy at 298.15 K (vibrations below 60 cm^-1 counted as 60): 517.8 J/(mol K)
Rotational constants (GHz): 1.286, 0.372, 0.364